# Isomers (calculated, gas phase, 298.15 K)

## C13H18S (±0.6 kcal/mol)

isomer	relative enthalpy (kcal/mol)
c1ccc(CSC2CCCCC2)cc1	0.0
CSc1cccc(/C=C/CC(C)C)c1	14.5
C=CC[C@H]1CC[C@H](c2cccs2)CC1	16.7
c1csc([C@H]2CC[C@H](C3CC3)CC2)c1	22.5
CC(C)(C)/C=C(\c1cccs1)C1CC1	39.5

## C13H24BrNO (±0.3 kcal/mol)

isomer	relative enthalpy (kcal/mol)
CC[C@@H](C)N1C[C@@H]2CC[C@](Br)(CO)[C@@H]2[C@H]1C	0.0
CC[C@@H](C)N1C[C@@H]2CC[C@](Br)(CO)[C@H]2[C@@H]1C	11.0
CC[C@@H](C)N1C[C@@H]2CC[C@@](Br)(CO)[C@H]2[C@@H]1C	12.2
CC[C@@H](C)N1C[C@@H]2CC[C@@](Br)(CO)[C@H]2[C@H]1C	13.4

## C14H11FO2S (±0.3 kcal/mol)

isomer	relative enthalpy (kcal/mol)
O=C(/C=C/c1ccc(F)cc1)OCc1cccs1	0.0
O=C(/C=C\c1ccc(F)cc1)OCc1cccs1	3.3

## C8H7F3N2O3 (±0.7 kcal/mol)

isomer	relative enthalpy (kcal/mol)
CC(=O)N(C(=O)O)c1[nH]c(F)cc1C(F)F	0.0
O=C(O)[C@@H](Nc1ccncc1)OC(F)(F)F	0.3
COC(=O)c1cc(C(F)(F)F)nc(CO)n1	11.2
CC(=O)COc1cncnc1OC(F)(F)F	24.9
Nc1ccc(N(OC(F)(F)F)C(=O)O)cc1	25.7
O=[N+]([O-])[C@@H]1Cc2nocc2C[C@H]1C(F)(F)F	93.2